Calculated electron affinities of radicals (isolated molecules, 298.15 K, ±0.02 eV):

| radical | anion | electron affinity (eV) |
| --- | --- | --- |
| FC(F)C1=C[N]C=C1 | FC(F)c1cc[n-]c1 | 2.750 |
| FC(F)C1=C[N]N=C1 | FC(F)c1cn[n-]c1 | 3.539 |